**Conformers, computed (isolated molecules, atoms numbered as in the SMILES, hydrogens last, machine-learned potential, ±0.004 eV)**

C1C[C@@H]2SCNC[C@H]2CN1

conformer: shape | energy above the lowest (eV)
1: S4 on C3 equatorial; C7 on C8 equatorial; C2 on C3 equatorial; C9 on C8 equatorial | 0.000
2: S4 on C3 equatorial; C7 on C8 equatorial; C2 on C3 equatorial; C9 on C8 equatorial | 0.022
3: S4 on C3 equatorial; C7 on C8 equatorial; C2 on C3 equatorial; C9 on C8 equatorial | 0.127
4: differs in other angles | 0.237

C#CCCN(C)C(=O)Cc1ccc(OC)cc1

1: C2-C3-C4-N5 180°; C3-C4-N5-C6 70°; C4-N5-C7-O8 170°; N5-C7-C9-C10 75°; C7-C9-C10-C11 -127° | 0.000
2: C2-C3-C4-N5 -63°; C3-C4-N5-C6 95°; C4-N5-C7-O8 -2°; N5-C7-C9-C10 78°; C7-C9-C10-C11 44° | 0.035
3: C2-C3-C4-N5 62°; C3-C4-N5-C6 -105°; C4-N5-C7-O8 -4°; N5-C7-C9-C10 -69°; C7-C9-C10-C11 -41° | 0.035
4: C2-C3-C4-N5 -61°; C3-C4-N5-C6 -67°; C4-N5-C7-O8 -174°; N5-C7-C9-C10 68°; C7-C9-C10-C11 39° | 0.057
5: C2-C3-C4-N5 -176°; C3-C4-N5-C6 99°; C4-N5-C7-O8 3°; N5-C7-C9-C10 70°; C7-C9-C10-C11 -135° | 0.068

FC(F)(F)O[C@@H]1CC[C@@H]2NCCC[C@@H]3CCCC[C@@]321

1: F1-C2-O5-C6 -64°; C2-O5-C6-C7 -92°; C13 on C14 axial; C6 on C19 axial; C9 on C19 equatorial | 0.000
2: F1-C2-O5-C6 55°; C2-O5-C6-C7 -97° | 0.127
3: F1-C2-O5-C6 58°; C2-O5-C6-C7 -98°; C13 on C14 axial; C6 on C19 axial; C9 on C19 equatorial | 0.130

FC(F)(F)O[C@@H]1CC[C@@H]2NCCC[C@H]3CCCC[C@@]321

1: F1-C2-O5-C6 56°; C2-O5-C6-C7 -91°; C13 on C14 equatorial; C6 on C19 axial; C9 on C19 equatorial | 0.000
2: F1-C2-O5-C6 58°; C2-O5-C6-C7 -88° | 0.098

FC(F)(F)O[C@@H]1CC[C@@H]2NCCC[C@H]3CCCC[C@]321

1: F1-C2-O5-C6 56°; C2-O5-C6-C7 -98°; C13 on C14 axial; C6 on C19 axial; C9 on C19 equatorial | 0.000
2: F1-C2-O5-C6 58°; C2-O5-C6-C7 -95°; C13 on C14 axial; C6 on C19 axial; C9 on C19 equatorial | 0.131
3: F1-C2-O5-C6 -62°; C2-O5-C6-C7 -104°; hydrogen bond N10-H···O5 2.24 Å | 0.188
4: F1-C2-O5-C6 -63°; C2-O5-C6-C7 -94°; C13 on C14 axial; C6 on C19 axial; C9 on C19 equatorial | 0.221

FC(F)(F)O[C@@H]1CC[C@H]2NCCC[C@@H]3CCCC[C@@]321

1: F1-C2-O5-C6 -64°; C2-O5-C6-C7 -98°; C13 on C14 equatorial; C6 on C19 equatorial; C9 on C19 axial | 0.000
2: F1-C2-O5-C6 178°; C2-O5-C6-C7 -98°; C13 on C14 axial; C6 on C19 axial; C9 on C19 equatorial | 0.074
3: F1-C2-O5-C6 56°; C2-O5-C6-C7 -96°; C13 on C14 axial; C6 on C19 axial; C9 on C19 equatorial | 0.084
4: F1-C2-O5-C6 -64°; C2-O5-C6-C7 -95° | 0.110